# Bond dissociation enthalpies (calculated, isolated molecules, 298.15 K, machine-learned potential, ±2 kJ/mol)

## CC(=O)NCC=CC#N

bond	radicals formed	bond dissociation enthalpy (kJ/mol)
C-H	CC(=O)N[CH]C=CC#N + [H] (hydrogen atom)	310
C-N	CC([NH])=O + [CH2]C=CC#N	328
C-C	[CH3] (methyl radical) + N#CC=CCN[C]=O	374
C-N	C[C]=O (acetyl radical) + N#CC=CC[NH]	402
C-C	[CH2]NC(C)=O + [CH]=CC#N	409
C-H	[CH2]C(=O)NCC=CC#N + [H] (hydrogen atom)	414
C-H	CC(=O)NCC=[C]C#N + [H] (hydrogen atom)	444
N-H	CC(=O)[N]CC=CC#N + [H] (hydrogen atom)	457
C-H	CC(=O)NC[C]=CC#N + [H] (hydrogen atom)	460
C-C	[CH]=CCNC(C)=O + [C]#N	556

## CC(=O)NCC=CC(C)(C)C

bond	radicals formed	bond dissociation enthalpy (kJ/mol)
C-C	C[C](C)C=CCNC(C)=O + [CH3] (methyl radical)	307
C-H	CC(=O)N[CH]C=CC(C)(C)C + [H] (hydrogen atom)	335
C-N	CC([NH])=O + [CH2]C=CC(C)(C)C	340
C-C	[CH3] (methyl radical) + CC(C)(C)C=CCN[C]=O	368
C-C	[CH2]NC(C)=O + [CH]=CC(C)(C)C	393
C-N	C[C]=O (acetyl radical) + CC(C)(C)C=CC[NH]	405
C-C	[CH]=CCNC(C)=O + C[C](C)C (tert-butyl radical)	411
C-H	[CH2]C(=O)NCC=CC(C)(C)C + [H] (hydrogen atom)	412
C-H	[CH2]C(C)(C)C=CCNC(C)=O + [H] (hydrogen atom)	428
N-H	CC(=O)[N]CC=CC(C)(C)C + [H] (hydrogen atom)	450
C-H	CC(=O)NCC=[C]C(C)(C)C + [H] (hydrogen atom)	452
C-H	CC(=O)NC[C]=CC(C)(C)C + [H] (hydrogen atom)	457

## CC(=O)NCC=CC(C)C

bond	radicals formed	bond dissociation enthalpy (kJ/mol)
C-C	C[CH]C=CCNC(C)=O + [CH3] (methyl radical)	312
C-H	CC(=O)N[CH]C=CC(C)C + [H] (hydrogen atom)	334
C-N	CC([NH])=O + [CH2]C=CC(C)C	339
C-H	C[C](C)C=CCNC(C)=O + [H] (hydrogen atom)	348
C-C	[CH3] (methyl radical) + CC(C)C=CCN[C]=O	368
C-C	[CH2]NC(C)=O + [CH]=CC(C)C	395
C-N	C[C]=O (acetyl radical) + CC(C)C=CC[NH]	405
C-H	[CH2]C(=O)NCC=CC(C)C + [H] (hydrogen atom)	412
C-C	[CH]=CCNC(C)=O + C[CH]C (isopropyl radical)	416
C-H	[CH2]C(C)C=CCNC(C)=O + [H] (hydrogen atom)	427
N-H	CC(=O)[N]CC=CC(C)C + [H] (hydrogen atom)	452
C-H	CC(=O)NCC=[C]C(C)C + [H] (hydrogen atom)	453
C-H	CC(=O)NC[C]=CC(C)C + [H] (hydrogen atom)	457